# Conformers of CCO[C@@H]1CN[C@@](F)([N+](=O)[O-])C[C@@H]1Cl (calculated, gas phase, atoms numbered as in the SMILES, hydrogens last, from a machine-learned potential, ±0.4 kJ/mol)

conformer: shape | relative energy (kJ/mol)
1: C1-C2-O3-C4 -83°; C2-O3-C4-C5 -88°; N6-C7-N9-O10 132°; O3 on C4 equatorial; F8 on C7 axial; N9 on C7 equatorial; Cl14 on C13 axial | 0.00
2: C1-C2-O3-C4 172°; C2-O3-C4-C5 -176°; N6-C7-N9-O10 -138°; O3 on C4 equatorial; F8 on C7 axial; N9 on C7 equatorial; Cl14 on C13 axial | 6.11
3: C1-C2-O3-C4 178°; C2-O3-C4-C5 -170°; N6-C7-N9-O10 143° | 6.76
4: C1-C2-O3-C4 -171°; C2-O3-C4-C5 75°; N6-C7-N9-O10 -40°; O3 on C4 axial; F8 on C7 equatorial; N9 on C7 axial; Cl14 on C13 equatorial | 7.46
5: C1-C2-O3-C4 -172°; C2-O3-C4-C5 -73°; N6-C7-N9-O10 -136°; O3 on C4 equatorial; F8 on C7 axial; N9 on C7 equatorial; Cl14 on C13 axial | 10.82